**Reaction enthalpies from bond strengths (computed, isolated molecules, 298.15 K, bond dissociation enthalpies in kcal/mol, machine-learned potential, ±0.5 kcal/mol)**

N#CCC(=O)CC(F)(F)F + ammonia (N) -> NC(=O)CC(F)(F)F + acetonitrile (CC#N): ΔH -14.9 kcal/mol
  broken: C-C in N#CCC(=O)CC(F)(F)F 74.3, N-H in ammonia (N) 107.2
  formed: C-N in NC(=O)CC(F)(F)F 100.1, C-H in acetonitrile (CC#N) 96.3

N#CCC(=O)CC=O + chloromethane (CCl) -> propanal (CCC=O) + N#CCC(=O)Cl: ΔH -4.7 kcal/mol
  broken: C-C in N#CCC(=O)CC=O 78.3, C-Cl in chloromethane (CCl) 83.6
  formed: C-C in propanal (CCC=O) 83.5, C-Cl in N#CCC(=O)Cl 83.1

N#CCC(=O)CCl + hydrogen sulfide (S) -> N#CCC(=O)CS + hydrogen chloride (Cl): ΔH -5.2 kcal/mol
  broken: C-Cl in N#CCC(=O)CCl 74.4, S-H in hydrogen sulfide (S) 90.9
  formed: C-S in N#CCC(=O)CS 67.5, Cl-H in hydrogen chloride (Cl) 103.0

N#CCCC(=O)Br + hydrogen ([H][H]) -> CC(=O)Br + acetonitrile (CC#N): ΔH -12.8 kcal/mol
  broken: C-C in N#CCCC(=O)Br 77.3, H-H in hydrogen ([H][H]) 104.1
  formed: C-H in CC(=O)Br 97.9, C-H in acetonitrile (CC#N) 96.3

N#Cc1ccc(CC(=O)S)cc1 + hydrogen peroxide (OO) -> N#Cc1ccc(O)cc1 + O=C(S)CO: ΔH -54.2 kcal/mol
  broken: C-C in N#Cc1ccc(CC(=O)S)cc1 97.6, O-O in hydrogen peroxide (OO) 50.1
  formed: C-O in N#Cc1ccc(O)cc1 112.5, C-O in O=C(S)CO 89.4